## Calculated enthalpies of isomers (gas phase, 298.15 K)

### C11H11ClO2 (±3 kJ/mol)

isomer: enthalpy above the lowest of these (kJ/mol)
O=C=C(CCO)Cc1ccc(Cl)cc1: 115
C=CCC(=O)[C@H](O)c1ccc(Cl)cc1: 83
O=C(/C=C/[C@H](O)CCl)c1ccccc1: 73
Cc1ccc([C@H](O)/C=C/C(=O)Cl)cc1: 49
CC(=O)CCC(=O)c1ccc(Cl)cc1: 0

### C10H13N5O4S (±4 kJ/mol)

O=S(=O)(Nc1nnc(COCCO)[nH]1)c1cccnc1: 54
NS(=O)(=O)[C@H]1C[C@@H](/C=N/c2nnccc2C(=O)O)CN1: 0

### C12H14N2O4S (±1.2 kJ/mol)

CO[C@H](NO)c1cccc([C@H](O)c2cnoc2S)c1: 1
CO[C@H](NO)c1cccc([C@@H](O)c2cnoc2S)c1: 0